Electron affinities of radicals (computed, gas phase, 298.15 K, from a machine-learned potential, ±2 kJ/mol)

radical	anion	electron affinity (kJ/mol)
C=CCNC(=O)[CH]CO	C=CCNC(=O)[CH-]CO	179.2
[CH2]C(=O)NC(C)(C)CS(C)(=O)=O	[CH2-]C(=O)NC(C)(C)CS(C)(=O)=O	213.6
CC(=O)NC(C)(C)[CH]S(C)(=O)=O	CC(=O)NC(C)(C)[CH-]S(C)(=O)=O	234.1
[CH2]S(=O)(=O)CC(C)(C)NC(C)=O	[CH2-]S(=O)(=O)CC(C)(C)NC(C)=O	259.3
C=CC[N]C(=O)CCO	C=CC[N-]C(=O)CCO	307.0
CC(=O)[N]C(C)(C)CS(C)(=O)=O	CC(=O)[N-]C(C)(C)CS(C)(=O)=O	317.6
[O]C(=O)C(CBr)C1CO1	O=C([O-])C(CBr)C1CO1	382.7